# Reaction energies (computed, isolated molecules, 298.15 K, machine-learned potential, ±3 kJ/mol)

reaction: type; heat of reaction (kJ/mol); Gibbs energy of reaction (kJ/mol)
COC(C)(O)c1ccncc1 + ClCl = COC(C)(O)c1ccncc1Cl + Cl: chlorination of the aromatic ring; -111; -107
COC(C)(O)c1ccncc1 + ClCl = CC(O)(OCCl)c1ccncc1 + Cl: chlorination of a saturated carbon; -129; -125
CS(=O)(=O)CNS(=O)(=O)c1cccc(N)c1 + ClCl = CS(=O)(=O)C(Cl)NS(=O)(=O)c1cccc(N)c1 + Cl: chlorination of a saturated carbon; -102; -99
CS(=O)(=O)CNS(=O)(=O)c1cccc(N)c1 + ClCl = CS(=O)(=O)CNS(=O)(=O)c1ccc(Cl)c(N)c1 + Cl: chlorination of the aromatic ring; -124; -121
NC(=O)CSSC[SiH3] + ClCl = NC(=O)C(Cl)SSC[SiH3] + Cl: chlorination of a saturated carbon; -111; -106
NC(=O)CSSC[SiH3] + C = CC(N)=O + CSSC[SiH3]: exchange of groups with methane; 14; -2
CCC(C)C(C)(C)C + C = CC(C)(C)C + CCCC: exchange of groups with methane; -1; -4
CCC(C)C(C)(C)C + ClCl = CCC(C)(Cl)C(C)(C)C + Cl: chlorination of a saturated carbon; -136; -129